Bond dissociation enthalpies, computed (isolated molecules, 298.15 K, ±0.5 kcal/mol)

CCC(C)(C)[N+](=O)[O-]:

| bond | radicals formed | bond dissociation enthalpy (kcal/mol) |
| --- | --- | --- |
| C-N | CC[C](C)C + O=[N+][O-] | 62.9 |
| C-C | [CH2]C + C[C](C)[N+](=O)[O-] | 83.3 |
| C-C | CC[C](C)[N+](=O)[O-] + [CH3] | 84.5 |
| C-C | [CH3] + [CH2]C(C)(C)[N+](=O)[O-] | 91.0 |
| C-H | C[CH]C(C)(C)[N+](=O)[O-] + [H] | 99.8 |
| C-H | [CH2]CC(C)(C)[N+](=O)[O-] + [H] | 101.6 |
| C-H | [CH2]C(C)(CC)[N+](=O)[O-] + [H] | 102.9 |

C=CC1CCCC(C)O1:

| bond | radicals formed | bond dissociation enthalpy (kcal/mol) |
| --- | --- | --- |
| C-H | C=C[C]1CCCC(C)O1 + [H] | 81.6 |
| C-C | C=CC1CCC[CH]O1 + [CH3] | 89.0 |
| C-H | C=CC1CCC[C](C)O1 + [H] | 95.1 |
| C-C | [CH]=C + CC1CCC[CH]O1 | 98.1 |
| C-H | C=CC1C[CH]CC(C)O1 + [H] | 99.0 |
| C-H | C=CC1CC[CH]C(C)O1 + [H] | 100.6 |
| C-H | C=CC1[CH]CCC(C)O1 + [H] | 101.0 |
| C-H | [CH2]C1CCCC(C=C)O1 + [H] | 102.8 |
| C-H | C=[C]C1CCCC(C)O1 + [H] | 109.5 |
| C-H | [CH]=CC1CCCC(C)O1 + [H] | 111.4 |